**Computed electron affinities of radicals (gas phase, 298.15 K, machine-learned potential, ±0.5 kcal/mol)**

{"radical": "O=C(O)c1nc([S])cs1", "anion": "O=C(O)c1nc([S-])cs1", "electron_affinity_kcal_per_mol": 69.0}
{"radical": "[C]#Cc1cocc1C=O", "anion": "[C-]#Cc1cocc1C=O", "electron_affinity_kcal_per_mol": 80.5}
{"radical": "[O]C(=O)c1nc[nH]n1", "anion": "O=C([O-])c1nc[nH]n1", "electron_affinity_kcal_per_mol": 80.7}
{"radical": "[O]C(=O)c1nc(S)cs1", "anion": "O=C([O-])c1nc(S)cs1", "electron_affinity_kcal_per_mol": 94.7}
{"radical": "O=C(O)C1=N[N]C=N1", "anion": "O=C(O)c1nc[n-]n1", "electron_affinity_kcal_per_mol": 101.0}